Isomers, calculated (isolated molecules, 298.15 K)

**C5H8N2S (±0.4 kcal/mol)**

isomer: ΔH relative to the lowest isomer listed (kcal/mol)
C#CCNC(=S)NC: 37.5
CC#CNC(=S)NC: 33.4
C=CNC(=S)NC=C: 18.4
N#C[C@@H]1CCN(S)C1: 17.3
CN(C)c1cncs1: 13.1
CSc1cc(C)n[nH]1: 8.4
CSc1cc(C)[nH]n1: 7.1
CCc1cc(S)[nH]n1: 6.7
NCc1ccc(N)s1: 4.9
CSc1ccc(N)[nH]1: 2.6
NCc1ccc(S)[nH]1: 1.8
NCc1cscc1N: 0.0

**C11H18O3 (±0.6 kcal/mol)**

C=C[C@@H]1C[C@H](C=O)CO[C@H]1C(C)(C)O: 44.0
C1C[C@@H]2C[C@@H]3CCO[C@@H]3O[C@H]2CCO1: 40.1
O=C([C@@H]1CCCOC1)[C@@H]1CCCOC1: 37.3
C1CO[C@@H]2OCC[C@@H]3COCC[C@]32C1: 36.0
CC(=O)[C@H]1C[C@@H](C(C)(C)CC(=O)O)C1: 19.8
COC(=O)[C@@H]1C[C@H](C(C)C)CCC1=O: 12.1
CC(=O)O[C@@H]1CCC(=O)[C@@H](C(C)C)C1: 5.2
CC(C)(C)[C@@H]1C[C@@H](C(=O)O)CCC1=O: 0.0

**C14H18N2O4 (±0.9 kcal/mol)**

O=C(C[C@@H]1CCC[C@H]([N+](=O)[O-])[C@H]1NO)c1ccccc1: 95.8
Nc1ccc(O[C@@H]2CCC[C@H]3CCO[C@H]32)cc1[N+](=O)[O-]: 79.8
COC(=O)c1ccccc1/N=N/[C@@H]1CCC[C@@H](OC)O1: 51.2
COC(=O)[C@@H]1C[C@@H]2CC[C@@H]2[C@H]1[C@@H](O)c1cncc(O)n1: 25.4
NC(=O)c1ncccc1CCC[C@H]1CO[C@@H](C=O)OC1: 21.1
COC(=O)N1Cc2c(ccc(CCO)c2C)N(C=O)C1: 3.0
COC(=O)[C@@H]1OCCC[C@@H]1NC(=O)Nc1ccccc1: 0.0
COC(=O)C[C@H]1CC[C@@H](C(=O)Oc2ccncn2)CC1: 0.0

**C12H16ClFN2O3 (±0.3 kcal/mol)**

CCOCO[C@@H]1Cc2c[nH]c(Cl)c2C[C@]1(F)C(N)=O: 3.1
CCOCO[C@@H]1Cc2c[nH]c(Cl)c2C[C@@]1(F)C(N)=O: 0.0